Computed reaction thermochemistry (isolated molecules, 298.15 K, ±3 kJ/mol)

reaction,reaction enthalpy (kJ/mol),ΔG (kJ/mol)
FC(F)(F)c1ccccc1C1CC1 + chlorine (ClCl) = FC(F)(F)c1ccccc1C1CC1Cl + hydrogen chloride (Cl),-117.1,-114.5
FC(F)(F)c1ccccc1C1CC1 + hydrogen ([H][H]) = CC(C)c1ccccc1C(F)(F)F,-154.6,-121.1
FC(F)(F)c1ccccc1C1CC1 + chlorine (ClCl) = FC(F)(F)c1ccccc1C1(Cl)CC1 + hydrogen chloride (Cl),-113.0,-109.4
FC(F)(F)c1ccccc1C1CC1 + nitric acid (O[N+](=O)[O-]) = O=[N+]([O-])c1ccc(C(F)(F)F)c(C2CC2)c1 + water (O),-122.2,-116.7